Relaxed molecules, calculated positions (Å). Atoms in the order of the SMILES, hydrogens last

**C[Si](C)(C)[C@@H]1CC[C@H](C(N)=O)C1=O**

| atom | x (Å) | y (Å) | z (Å) |
| --- | --- | --- | --- |
| C1 | 1.878 | 0.547 | -2.140 |
| Si2 | 1.548 | 0.104 | -0.362 |
| C3 | 3.044 | 0.470 | 0.693 |
| C4 | 1.085 | -1.698 | -0.219 |
| C5 | 0.131 | 1.228 | 0.254 |
| C6 | -0.220 | 1.086 | 1.743 |
| C7 | -1.289 | -0.015 | 1.785 |
| C8 | -2.088 | 0.173 | 0.503 |
| C9 | -2.704 | -1.105 | -0.052 |
| N10 | -3.291 | -0.959 | -1.267 |
| O11 | -2.697 | -2.147 | 0.574 |
| C12 | -1.132 | 0.875 | -0.467 |
| O13 | -1.385 | 1.102 | -1.635 |
| H14 | 2.670 | -0.081 | -2.552 |
| H15 | 2.189 | 1.587 | -2.236 |
| H16 | 0.981 | 0.412 | -2.745 |
| H17 | 3.910 | -0.082 | 0.321 |
| H18 | 3.293 | 1.532 | 0.669 |
| H19 | 2.890 | 0.182 | 1.733 |
| H20 | 1.873 | -2.310 | -0.663 |
| H21 | 0.157 | -1.930 | -0.743 |
| H22 | 0.970 | -2.013 | 0.817 |
| H23 | 0.442 | 2.234 | -0.037 |
| H24 | -0.637 | 2.024 | 2.115 |
| H25 | 0.638 | 0.845 | 2.371 |
| H26 | -1.912 | 0.039 | 2.674 |
| H27 | -0.836 | -1.005 | 1.772 |
| H28 | -2.908 | 0.885 | 0.649 |
| H29 | -3.002 | -0.177 | -1.836 |
| H30 | -3.599 | -1.802 | -1.719 |

Bonds of each atom but hydrogen, with their lengths:
C1: Si2 1.862, H14 1.092, H15 1.090, H16 1.090
Si2: C1 1.862, C3 1.867, C4 1.866, C5 1.911
C3: Si2 1.867, H17 1.092, H18 1.091, H19 1.090
C4: Si2 1.866, H20 1.092, H21 1.091, H22 1.089
C5: Si2 1.911, C6 1.536, C12 1.497, H23 1.092
C6: C5 1.536, C7 1.535, H24 1.092, H25 1.090
C7: C6 1.535, C8 1.522, H26 1.087, H27 1.089
C8: C7 1.522, C9 1.523, C12 1.532, H28 1.096
C9: C8 1.523, N10 1.357, O11 1.216
N10: C9 1.357, H29 1.009, H30 1.005
O11: C9 1.216
C12: C5 1.497, C8 1.532, O13 1.216
O13: C12 1.216

**C/N=C(/COC(F)(F)F)c1ccccc1**

| atom | x (Å) | y (Å) | z (Å) |
| --- | --- | --- | --- |
| C1 | 2.405 | 1.892 | 0.494 |
| N2 | 1.943 | 0.704 | 1.188 |
| C3 | 0.857 | 0.133 | 0.845 |
| C4 | 0.421 | -1.022 | 1.703 |
| O5 | 0.178 | -2.144 | 0.834 |
| C6 | -0.537 | -3.131 | 1.380 |
| F7 | 0.010 | -3.603 | 2.506 |
| F8 | -0.618 | -4.120 | 0.510 |
| F9 | -1.783 | -2.751 | 1.696 |
| C10 | -0.038 | 0.495 | -0.289 |
| C11 | 0.460 | 0.566 | -1.590 |
| C12 | -0.382 | 0.886 | -2.647 |
| C13 | -1.729 | 1.141 | -2.415 |
| C14 | -2.234 | 1.064 | -1.122 |
| C15 | -1.394 | 0.733 | -0.065 |
| H16 | 3.269 | 1.625 | -0.116 |
| H17 | 2.751 | 2.602 | 1.243 |
| H18 | 1.657 | 2.368 | -0.140 |
| H19 | 1.208 | -1.262 | 2.411 |
| H20 | -0.500 | -0.777 | 2.235 |
| H21 | 1.505 | 0.356 | -1.772 |
| H22 | 0.012 | 0.933 | -3.653 |
| H23 | -2.383 | 1.391 | -3.238 |
| H24 | -3.281 | 1.257 | -0.935 |
| H25 | -1.798 | 0.667 | 0.936 |

Bonds of each atom but hydrogen, with their lengths:
C1: N2 1.451, H16 1.091, H17 1.088, H18 1.090
N2: C1 1.451, C3 1.274
C3: N2 1.274, C4 1.503, C10 1.489
C4: C3 1.503, O5 1.440, H19 1.085, H20 1.091
O5: C4 1.440, C6 1.335
C6: O5 1.335, F7 1.338, F8 1.320, F9 1.340
F7: C6 1.338
F8: C6 1.320
F9: C6 1.340
C10: C3 1.489, C11 1.395, C15 1.395
C11: C10 1.395, C12 1.389, H21 1.081
C12: C11 1.389, C13 1.390, H22 1.081
C13: C12 1.390, C14 1.390, H23 1.081
C14: C13 1.390, C15 1.390, H24 1.081
C15: C10 1.395, C14 1.390, H25 1.081